**Bond lengths and angles, computed (isolated molecules, atoms numbered as in the SMILES, hydrogens last)**

**C1CO[C@H]2CN[C@H](S[C@H]3CC[C@@H]4SCO[C@@H]43)S[C@H]2C1**

bond	length (Å)
C1-C2	1.517
C2-O3	1.420
O3-C4	1.414
C4-C5	1.518
C5-N6	1.457
N6-C7	1.439
C7-S8	1.815
S8-C9	1.810
C9-C10	1.537
C10-C11	1.529
C11-C12	1.528
C12-S13	1.811
S13-C14	1.838
C14-O15	1.398
O15-C16	1.420
C7-S17	1.827
S17-C18	1.819
C18-C19	1.528
C19-C1	1.525
C18-C4	1.529
C16-C9	1.535
C16-C12	1.540
C1-H20	1.090
C1-H21	1.091
C2-H22	1.098
C2-H23	1.088
C4-H24	1.102
C5-H25	1.091
C5-H26	1.089
N6-H27	1.014
C7-H28	1.089
C9-H29	1.089
C10-H30	1.092
C10-H31	1.088
C11-H32	1.090
C11-H33	1.088
C12-H34	1.090
C14-H35	1.092
C14-H36	1.085
C16-H37	1.095
C18-H38	1.091
C19-H39	1.091
C19-H40	1.094

angle	value (degrees)
C2-C1-C19	110.0
C1-C2-O3	111.6
C2-O3-C4	112.0
O3-C4-C5	107.2
O3-C4-C18	112.2
C5-C4-C18	113.4
C4-C5-N6	114.6
C5-N6-C7	114.8
N6-C7-S8	112.2
N6-C7-S17	115.4
S8-C7-S17	107.2
C7-S8-C9	100.0
S8-C9-C10	114.8
S8-C9-C16	109.5

**C1CO[C@H]2CN[C@H]2C1**

bond	length (Å)
C1-C2	1.516
C2-O3	1.419
O3-C4	1.410
C4-C5	1.531
C5-N6	1.485
N6-C7	1.483
C7-C8	1.514
C8-C1	1.524
C7-C4	1.547
C1-H9	1.091
C1-H10	1.090
C2-H11	1.088
C2-H12	1.099
C4-H13	1.092
C5-H14	1.093
C5-H15	1.088
N6-H16	1.011
C7-H17	1.096
C8-H18	1.094
C8-H19	1.091

angle	value (degrees)
C2-C1-C8	109.3
C1-C2-O3	110.5
C2-O3-C4	113.3
O3-C4-C5	109.2
O3-C4-C7	114.4
C5-C4-C7	85.7
C4-C5-N6	88.8
C5-N6-C7	89.7
N6-C7-C8	116.9
N6-C7-C4	88.3
C8-C7-C4	118.1
C7-C8-C1	111.0

**C1CO[C@H]2CNC[C@H]3C[C@@]32C1**

bond	length (Å)
C1-C2	1.536
C2-O3	1.420
O3-C4	1.420
C4-C5	1.558
C5-N6	1.480
N6-C7	1.497
C7-C8	1.496
C8-C9	1.510
C9-C10	1.507
C10-C11	1.517
C11-C1	1.534
C10-C4	1.512
C10-C8	1.503
C1-H12	1.090
C1-H13	1.092
C2-H14	1.096
C2-H15	1.087
C4-H16	1.099
C5-H17	1.089
C5-H18	1.097
N6-H19	1.009
C7-H20	1.091
C7-H21	1.094
C8-H22	1.086
C9-H23	1.082
C9-H24	1.081
C11-H25	1.087
C11-H26	1.090

angle	value (degrees)
C2-C1-C11	109.3
C1-C2-O3	110.8
C2-O3-C4	110.5
O3-C4-C5	108.7
O3-C4-C10	111.9
C5-C4-C10	105.3
C4-C5-N6	113.8
C5-N6-C7	118.0
N6-C7-C8	102.8
C7-C8-C9	143.5
C7-C8-C10	109.3
C9-C8-C10	60.0
C8-C9-C10	59.7
C9-C10-C11	114.2

**C1CO[C@H]2CNC[C@@H]3C[C@@]32C1**

bond	length (Å)
C1-C2	1.517
C2-O3	1.416
O3-C4	1.427
C4-C5	1.522
C5-N6	1.454
N6-C7	1.459
C7-C8	1.526
C8-C9	1.510
C9-C10	1.498
C10-C11	1.510
C11-C1	1.523
C10-C4	1.513
C10-C8	1.509
C1-H12	1.092
C1-H13	1.091
C2-H14	1.099
C2-H15	1.088
C4-H16	1.100
C5-H17	1.089
C5-H18	1.092
N6-H19	1.013
C7-H20	1.093
C7-H21	1.089
C8-H22	1.083
C9-H23	1.081
C9-H24	1.082
C11-H25	1.095
C11-H26	1.092

angle	value (degrees)
C2-C1-C11	108.8
C1-C2-O3	111.1
C2-O3-C4	113.2
O3-C4-C5	104.6
O3-C4-C10	110.8
C5-C4-C10	112.7
C4-C5-N6	112.3
C5-N6-C7	111.5
N6-C7-C8	115.6
C7-C8-C9	118.8
C7-C8-C10	119.8
C9-C8-C10	59.5
C8-C9-C10	60.2
C9-C10-C11	117.2

**C1CO[C@H]2COC[C@@H]2C1**

bond	length (Å)
C1-C2	1.526
C2-O3	1.425
O3-C4	1.404
C4-C5	1.511
C5-O6	1.432
O6-C7	1.439
C7-C8	1.512
C8-C9	1.515
C9-C1	1.533
C8-C4	1.518
C1-H10	1.092
C1-H11	1.091
C2-H12	1.087
C2-H13	1.097
C4-H14	1.101
C5-H15	1.093
C5-H16	1.088
C7-H17	1.088
C7-H18	1.095
C8-H19	1.095
C9-H20	1.090
C9-H21	1.094

angle	value (degrees)
C2-C1-C9	112.1
C1-C2-O3	112.9
C2-O3-C4	108.7
O3-C4-C5	115.2
O3-C4-C8	112.4
C5-C4-C8	101.5
C4-C5-O6	104.1
C5-O6-C7	110.0
O6-C7-C8	104.8
C7-C8-C9	121.9
C7-C8-C4	99.9
C9-C8-C4	109.2
C8-C9-C1	106.9

**C1CO[C@H]2COCC[C@@H]2C1**

bond	length (Å)
C1-C2	1.520
C2-O3	1.419
O3-C4	1.414
C4-C5	1.515
C5-O6	1.415
O6-C7	1.418
C7-C8	1.520
C8-C9	1.523
C9-C10	1.522
C10-C1	1.526
C9-C4	1.522
C1-H11	1.092
C1-H12	1.091
C2-H13	1.098
C2-H14	1.088
C4-H15	1.101
C5-H16	1.097
C5-H17	1.087
C7-H18	1.088
C7-H19	1.098
C8-H20	1.093
C8-H21	1.092
C9-H22	1.097
C10-H23	1.095
C10-H24	1.091

angle	value (degrees)
C2-C1-C10	110.4
C1-C2-O3	111.9
C2-O3-C4	111.0
O3-C4-C5	108.3
O3-C4-C9	111.5
C5-C4-C9	110.4
C4-C5-O6	110.2
C5-O6-C7	111.7
O6-C7-C8	111.6
C7-C8-C9	109.8
C8-C9-C10	114.7
C8-C9-C4	108.8
C10-C9-C4	109.3
C9-C10-C1	109.5